# Enthalpies of isomers, computed (isolated molecules, 298.15 K)

## C17H25N3O3 (±0.014 eV)

isomer: relative enthalpy (eV)
CC(C)(C)[C@@]1(C)CCO[C@@H]2[C@H]1C[C@H]2C(=O)Nc1cnc(O)cn1: 0.000
CC(C)(C)[C@@]1(C)CCO[C@@H]2[C@H](C(=O)Nc3cnc(O)cn3)C[C@@H]21: 0.032
CC(C)(C)[C@@]1(C)CCO[C@@H]2[C@@H](C(=O)Nc3cnc(O)cn3)C[C@@H]21: 0.051
CC(C)(C)[C@@]1(C)CCO[C@H]2[C@@H](C(=O)Nc3cnc(O)cn3)C[C@@H]21: 0.163

## C13H19N5O4 (±0.04 eV)

COc1nc(CCO)oc1N(C)c1c(NC(C)=O)c[nH]c1N: 0.000
COC(=O)[C@@H]1CNC[C@@]1(NC(=O)c1cc(O)cnn1)N(C)C: 0.104
NC(=O)c1nnc(N(/C=N/O)C[C@@]23CCC[C@@H]2CCOC3)o1: 1.191
C#C[C@@H]1CC[C@@H](N(C)c2nnno2)[C@H](CCO)N1C(=O)OC: 2.775
COc1c(/C=N/[C@@H]2C[C@H](NN)NO2)cccc1CO/C=N\O: 4.632

## C6H9F2NO (±0.009 eV)

O=C[C@@H]1NCC[C@H]1C(F)F: 0.000
O=C[C@@H]1NCC[C@@H]1C(F)F: 0.125

## C13H13ClO2 (±0.03 eV)

O=C(O)[C@@H]1CCC=C[C@H]1c1ccc(Cl)cc1: 0.000
O=C(O)CC1=CCC[C@@H]1c1ccc(Cl)cc1: 0.072
CC(=O)OC1=CCC[C@@H]1c1ccc(Cl)cc1: 0.485
COC(=O)C1=CCC[C@@H]1c1ccc(Cl)cc1: 0.551
COC(=O)/C=C(/c1ccc(Cl)cc1)C1CC1: 1.525

## C12H14F3NO2 (±0.03 eV)

C[C@@H](Cc1ccc(N)cc1)OC(=O)CC(F)(F)F: 0.000
O=C(Cc1ccc(C(F)(F)F)cc1)NCCCO: 0.111
CN(C)CC(=O)OCc1ccc(C(F)(F)F)cc1: 0.974
CO/C(Cc1ccc(C)cc1)=N/COC(F)(F)F: 1.151
CO/C(CCc1ccccc1)=N/COC(F)(F)F: 1.155

## C8H12O4S (±0.01 eV)

C=C(CO/C=C/S(C)(=O)=O)C(C)=O: 0.000
C=C(CO/C=C\S(C)(=O)=O)C(C)=O: 0.088

## C9H9NO3S (±0.03 eV)

CS(=O)(=O)c1cccc2cc(O)[nH]c12: 0.000
CS(=O)(=O)c1c[nH]c2cc(O)ccc12: 0.100
CS(=O)(=O)c1cc2cccc(O)c2[nH]1: 0.198
CS(=O)(=O)c1ccc2cc(N)oc2c1: 0.323
CS(=O)(=O)c1ccc2c(O)c[nH]c2c1: 0.350
N#CCCOS(=O)(=O)c1ccccc1: 0.632
COS(=O)(=O)c1cccc(CC#N)c1: 0.706
CS(=O)(=O)c1ccc(-c2ccco2)[nH]1: 1.022
CS(=O)(=O)COc1cccc(C#N)c1: 1.056
CS(=O)(=O)c1cccc(OCC#N)c1: 1.169
C#Cc1cccc(S(=O)(=O)NCO)c1: 1.999
C#CCNS(=O)(=O)c1cccc(O)c1: 2.189

## C11H16N2O (±0.01 eV)

Cc1ccc(/C(CN(C)C)=N/O)cc1: 0.000
Cc1ccc(/C(CN(C)C)=N\O)cc1: 0.056